Acidities (calculated, isolated molecules, 298.15 K, from a machine-learned potential, ±0.5 kcal/mol):

**C=C(C)c1ncccc1OC(C)=O**

{"ion_formed": "C=C(C)c1ncccc1OC([CH2-])=O", "atom": "C", "deprotonation_enthalpy_kcal_per_mol": 358.7}

**C=CCc1cccnc1C(N)=O**

{"ion_formed": "C=CCc1cccnc1C([NH-])=O", "atom": "N", "deprotonation_enthalpy_kcal_per_mol": 360.0}

**C=Cc1cccnc1C(C)=O**

{"ion_formed": "C=Cc1cccnc1C([CH2-])=O", "atom": "C", "deprotonation_enthalpy_kcal_per_mol": 361.6}

**C=Cc1cccnc1CN**

{"ion_formed": "C=Cc1cccnc1C[NH-]", "atom": "N", "deprotonation_enthalpy_kcal_per_mol": 386.7}

**C=Cc1cccnc1NC(C)=O**

{"ion_formed": "C=Cc1cccnc1[N-]C(C)=O", "atom": "N", "deprotonation_enthalpy_kcal_per_mol": 347.0}
{"ion_formed": "C=Cc1cccnc1NC([CH2-])=O", "atom": "C", "deprotonation_enthalpy_kcal_per_mol": 364.6}

**C=Cc1cccnc1OC(C)=O**

{"ion_formed": "C=Cc1cccnc1OC([CH2-])=O", "atom": "C", "deprotonation_enthalpy_kcal_per_mol": 361.0}